Enthalpies of isomers, computed (gas phase, 298.15 K)

**C8H10N2O (±0.009 eV)**

isomer: ΔH relative to the lowest isomer listed (eV)
C=C/C=C(\C#N)C(=O)N(C)C: 0.000
C=C/C=C(/C#N)C(=O)N(C)C: 0.051

**C10H10O3S (±0.01 eV)**

O=C(S)/C=C/[C@@H](O)Oc1ccccc1: 0.000
O=C(S)/C=C\[C@@H](O)Oc1ccccc1: 0.056

**C10H14O3S (±0.03 eV)**

CC[C@@H](CO)S(=O)(=O)c1ccccc1: 0.000
CCc1cccc(CO)c1S(C)(=O)=O: 0.140
C=Cc1cc(C(C)C)c(S(C)(=O)=O)o1: 1.011

**C10H14O4 (±0.01 eV)**

O=C(O)C[C@@H](O)/C=C/C(=O)C1CCC1: 0.000
O=C(O)C[C@@H](O)/C=C\C(=O)C1CCC1: 0.014

**C14H15NO3 (±0.012 eV)**

C=CO[C@@H](/C=C/C(=C)C)c1ccc([N+](=O)[O-])cc1: 0.000
C=CO[C@@H](/C=C\C(=C)C)c1ccc([N+](=O)[O-])cc1: 0.200

**C5H5N3 (±0.016 eV)**

Cc1c[nH]c(C#N)n1: 0.000
CC#Cc1ncn[nH]1: 1.593
C#Cc1cc(N)[nH]n1: 1.998
CC#Cc1cnn[nH]1: 2.295
C#CCc1cnn[nH]1: 2.549